**Enthalpies of homolysis of CCC1C2C(c3ccc(C)cc3)C12 (computed, gas phase, 298.15 K, from a machine-learned potential, ±0.6 kcal/mol)**

bond: radicals formed; enthalpy of homolysis (kcal/mol)
C-C: [CH3] + [CH2]C1C2C(c3ccc(C)cc3)C12; 86.6
C-C: [CH2]C + Cc1ccc(C2C3[CH]C32)cc1; 90.3
C-H: [CH2]c1ccc(C2C3C(CC)C23)cc1 + [H]; 90.3
C-H: CCC1C2[C](c3ccc(C)cc3)C12 + [H]; 92.3
C-H: C[CH]C1C2C(c3ccc(C)cc3)C12 + [H]; 96.4
C-H: CC[C]1C2C1C2c1ccc(C)cc1 + [H]; 99.5
C-H: [CH2]CC1C2C(c3ccc(C)cc3)C12 + [H]; 101.5
C-C: CCC1C2C(c3cc[c]cc3)C12 + [CH3]; 103.3
C-C: CCC1C2[CH]C21 + Cc1cc[c]cc1; 105.2
C-H: CCC1C2C(c3[c]cc(C)cc3)C12 + [H]; 112.2
C-H: CCC1C2C(c3c[c]c(C)cc3)C12 + [H]; 112.4
C-H: CCC1[C]2C(c3ccc(C)cc3)C21 + [H]; 112.9